Calculated bond strengths (isolated molecules, 298.15 K, ±2 kJ/mol):

CC(N)N:

bond	radicals formed	bond dissociation enthalpy (kJ/mol)
C-C	[CH3] + N[CH]N	348.7
C-N	C[CH]N + [NH2]	345.8
C-H	[CH2]C(N)N + [H]	426.3
C-H	C[C](N)N + [H]	379.4
N-H	CC([NH])N + [H]	420.1

C#Cc1ccc2cc(C(C)(C)C)oc2c1:

bond	radicals formed	bond dissociation enthalpy (kJ/mol)
C-C	[C]#C + CC(C)(C)c1cc2cc[c]cc2o1	586.7
C-C	C#Cc1ccc2c[c]oc2c1 + C[C](C)C	462.6
C-C	C#Cc1ccc2cc([C](C)C)oc2c1 + [CH3]	302.8
C-H	[C]#Cc1ccc2cc(C(C)(C)C)oc2c1 + [H]	537.7
C-H	C#Cc1[c]cc2cc(C(C)(C)C)oc2c1 + [H]	478.4
C-H	C#Cc1c[c]c2cc(C(C)(C)C)oc2c1 + [H]	475.0
C-H	C#Cc1ccc2[c]c(C(C)(C)C)oc2c1 + [H]	501.9
C-H	C#Cc1ccc2cc(C([CH2])(C)C)oc2c1 + [H]	430.4
C-H	C#Cc1[c]c2oc(C(C)(C)C)cc2cc1 + [H]	486.0